Computed electron affinities of radicals (gas phase, 298.15 K, machine-learned potential, ±2 kJ/mol):

radical                   anion                      electron affinity (kJ/mol)
CS(=O)(=O)CCCCCC[NH]      CS(=O)(=O)CCCCCC[NH-]      152
CS(=O)(=O)[CH]CCCCCN      CS(=O)(=O)[CH-]CCCCCN      196
CCc1cccc(NC(=O)[CH]Cl)c1  CCc1cccc(NC(=O)[CH-]Cl)c1  199
[CH2]S(=O)(=O)CCCCCCN     [CH2-]S(=O)(=O)CCCCCCN     224
[NH]c1ncccc1Br            [NH-]c1ncccc1Br            227
O=C([CH]F)OO[N+](=O)[O-]  O=C([CH-]F)OO[N+](=O)[O-]  247
COC(=O)NC([NH])=S         COC(=O)NC([NH-])=S         282
CCc1cccc([N]C(=O)CCl)c1   CCc1cccc([N-]C(=O)CCl)c1   284
COC(=O)[N]C(N)=S          COC(=O)[N-]C(N)=S          297